## Calculated electron affinities of radicals (isolated molecules, 298.15 K, machine-learned potential, ±0.02 eV)

radical,anion,electron affinity (eV)
N#CCC(=O)[CH]Cl,N#CCC(=O)[CH-]Cl,2.573
N#CCC(=O)[CH]B(O)O,N#CCC(=O)[CH-]B(O)O,3.165
N#C[CH]C(=O)CCl,N#C[CH-]C(=O)CCl,3.210
N#C[CH]C(=O)CC=O,N#C[CH-]C(=O)CC=O,3.259
N#C[CH]C(=O)CB(O)O,N#C[CH-]C(=O)CB(O)O,3.297
N#CCC(=O)[CH]C=O,N#CCC(=O)[CH-]C=O,3.490
N#C[CH]C(=O)CC#N,N#C[CH-]C(=O)CC#N,3.490
N#CCC(=O)CB([O])O,N#CCC(=O)CB([O-])O,3.536